Conformers (calculated, gas phase, atoms numbered as in the SMILES, hydrogens last, from a machine-learned potential, ±0.4 kJ/mol)

**O=C(/C=C(/O)C(=O)O)C[C@@H]1CO1**

conformer  shape                                                                                                                                                      energy above the lowest (kJ/mol)
1          O1-C2-C3-C4 0°; C3-C4-O5-H14 180°; C3-C4-C6-O7 -180°; C4-C6-O8-H15 0°; O1-C2-C9-C10 -1°; hydrogen bond O5-H···O7 1.85 Å; hydrogen bond O8-H···O1 1.53 Å    0.00
2          O1-C2-C3-C4 -2°; C3-C4-O5-H14 180°; C3-C4-C6-O7 -179°; C4-C6-O8-H15 0°; O1-C2-C9-C10 -90°; hydrogen bond O5-H···O7 1.85 Å; hydrogen bond O8-H···O1 1.52 Å  2.33

**O=C(/C=C(/O)C(=O)O)CCc1ccccc1**

conformer  shape                                                                                                                                                      energy above the lowest (kJ/mol)
1          O1-C2-C3-C4 -2°; C3-C4-O5-H18 179°; C3-C4-C6-O7 -179°; C4-C6-O8-H19 0°; O1-C2-C9-C10 75°; hydrogen bond O5-H···O7 1.85 Å; hydrogen bond O8-H···O1 1.51 Å   0.00
2          O1-C2-C3-C4 -2°; C3-C4-O5-H18 179°; C3-C4-C6-O7 -179°; C4-C6-O8-H19 0°; O1-C2-C9-C10 71°; hydrogen bond O5-H···O7 1.85 Å; hydrogen bond O8-H···O1 1.51 Å   0.03
3          O1-C2-C3-C4 0°; C3-C4-O5-H18 180°; C3-C4-C6-O7 -180°; C4-C6-O8-H19 0°; O1-C2-C9-C10 -25°; hydrogen bond O5-H···O7 1.85 Å; hydrogen bond O8-H···O1 1.52 Å   0.15
4          O1-C2-C3-C4 0°; C3-C4-O5-H18 -180°; C3-C4-C6-O7 180°; C4-C6-O8-H19 0°; O1-C2-C9-C10 -63°; hydrogen bond O5-H···O7 1.85 Å; hydrogen bond O8-H···O1 1.50 Å   0.18
5          O1-C2-C3-C4 1°; C3-C4-O5-H18 -179°; C3-C4-C6-O7 179°; C4-C6-O8-H19 -1°; O1-C2-C9-C10 -13°; hydrogen bond O5-H···O7 1.85 Å; hydrogen bond O8-H···O1 1.52 Å  7.15